# Calculated bond dissociation enthalpies (isolated molecules, 298.15 K, some bonds left out, from a machine-learned potential, ±2 kJ/mol)

## CN(C)CC(=O)NO

bond  radicals formed                            bond dissociation enthalpy (kJ/mol)
C-H   [CH2]N(C)CC(=O)NO + hydrogen atom ([H])    390
C-H   CN(C)[CH]C(=O)NO + hydrogen atom ([H])     378
N-H   CN(C)CC(=O)[N]O + hydrogen atom ([H])      369
O-H   CN(C)CC(=O)N[O] + hydrogen atom ([H])      344
C-N   CN(C)C[C]=O + [NH]O                        330
C-N   methyl radical ([CH3]) + C[N]CC(=O)NO      327
C-N   C[N]C + [CH2]C(=O)NO                       322
N-O   CN(C)CC([NH])=O + hydroxyl radical ([OH])  307

## NC(C(=O)OCBr)[N+](=O)[O-]

bond  radicals formed                                     bond dissociation enthalpy (kJ/mol)
N-H   [NH]C(C(=O)OCBr)[N+](=O)[O-] + hydrogen atom ([H])  443
C-H   NC(C(=O)O[CH]Br)[N+](=O)[O-] + hydrogen atom ([H])  419
C-O   NC([C]=O)[N+](=O)[O-] + [O]CBr                      407
C-N   amino radical ([NH2]) + O=C([CH][N+](=O)[O-])OCBr   378
C-O   NC(C([O])=O)[N+](=O)[O-] + [CH2]Br                  376
C-H   N[C](C(=O)OCBr)[N+](=O)[O-] + hydrogen atom ([H])   340
C-C   N[CH][N+](=O)[O-] + O=[C]OCBr                       309
C-Br  [CH2]OC(=O)C(N)[N+](=O)[O-] + bromine atom ([Br])   283
C-N   N[CH]C(=O)OCBr + O=[N+][O-]                         164

## c1cnc2c(c1)CCCN2

bond  radicals formed                           bond dissociation enthalpy (kJ/mol)
C-H   [c]1cnc2c(c1)CCCN2 + hydrogen atom ([H])  478
C-H   [c]1ccnc2c1CCCN2 + hydrogen atom ([H])    468
C-H   [c]1ccc2c(n1)NCCC2 + hydrogen atom ([H])  450
C-H   [CH]1CNc2ncccc2C1 + hydrogen atom ([H])   420
N-H   c1cnc2c(c1)CCC[N]2 + hydrogen atom ([H])  394
C-H   [CH]1CCc2cccnc2N1 + hydrogen atom ([H])   374
C-H   [CH]1CCNc2ncccc21 + hydrogen atom ([H])   356

## CC(C)OC(=O)CC#N

bond  radicals formed                            bond dissociation enthalpy (kJ/mol)
C-C   [CH2]C(=O)OC(C)C + [C]#N                   475
C-H   [CH2]C(C)OC(=O)CC#N + hydrogen atom ([H])  432
C-O   CC(C)[O] + N#CC[C]=O                       430
C-H   C[C](C)OC(=O)CC#N + hydrogen atom ([H])    417
C-O   isopropyl radical (C[CH]C) + N#CCC([O])=O  392
C-H   CC(C)OC(=O)[CH]C#N + hydrogen atom ([H])   382
C-C   methyl radical ([CH3]) + C[CH]OC(=O)CC#N   379
C-C   CC(C)O[C]=O + [CH2]C#N                     345

## CSCCCCOO

bond  radicals formed                      bond dissociation enthalpy (kJ/mol)
C-H   CSCC[CH]COO + hydrogen atom ([H])    414
C-H   CSC[CH]CCOO + hydrogen atom ([H])    403
C-H   [CH2]SCCCCOO + hydrogen atom ([H])   390
C-H   CS[CH]CCCOO + hydrogen atom ([H])    379
C-C   [CH2]CSC + [CH2]COO                  372
O-H   CSCCCCO[O] + hydrogen atom ([H])     355
C-C   [CH2]SC + [CH2]CCOO                  340
C-S   C[S] + [CH2]CCCOO                    305
C-S   methyl radical ([CH3]) + OOCCCC[S]   301
C-O   [CH2]CCCSC + [O]O                    294
O-O   CSCCCC[O] + hydroxyl radical ([OH])  184

## Cc1cc(CCO)on1

bond  radicals formed                             bond dissociation enthalpy (kJ/mol)
C-H   Cc1[c]c(CCO)on1 + hydrogen atom ([H])       507
C-C   Cc1c[c]on1 + [CH2]CO                        469
C-C   methyl radical ([CH3]) + OCCc1c[c]no1       460
O-H   Cc1cc(CC[O])on1 + hydrogen atom ([H])       444
C-O   [CH2]Cc1cc(C)no1 + hydroxyl radical ([OH])  399
C-H   Cc1cc(C[CH]O)on1 + hydrogen atom ([H])      398
C-H   [CH2]c1cc(CCO)on1 + hydrogen atom ([H])     391
C-H   Cc1cc([CH]CO)on1 + hydrogen atom ([H])      372
C-C   [CH2]c1cc(C)no1 + [CH2]O                    315

## COP(C)(=O)OCB(O)O

bond  radicals formed                              bond dissociation enthalpy (kJ/mol)
B-O   COP(C)(=O)OC[B]O + hydroxyl radical ([OH])   624
O-H   COP(C)(=O)OCB([O])O + hydrogen atom ([H])    483
O-P   methoxy radical (C[O]) + C[P](=O)OCB(O)O     474
O-P   CO[P](C)=O + [O]CB(O)O                       465
C-B   [CH2]OP(C)(=O)OC + O[B]O                     443
C-H   [CH2]P(=O)(OC)OCB(O)O + hydrogen atom ([H])  434
C-H   [CH2]OP(C)(=O)OCB(O)O + hydrogen atom ([H])  420
C-O   methyl radical ([CH3]) + CP([O])(=O)OCB(O)O  402
C-P   CO[P](=O)OCB(O)O + methyl radical ([CH3])    398
C-H   COP(C)(=O)O[CH]B(O)O + hydrogen atom ([H])   385
C-O   COP(C)([O])=O + [CH2]B(O)O                   378

## CCCC(N)CC=O

bond  radicals formed                          bond dissociation enthalpy (kJ/mol)
N-H   CCCC([NH])CC=O + hydrogen atom ([H])     422
C-H   [CH2]CCC(N)CC=O + hydrogen atom ([H])    421
C-H   CC[CH]C(N)CC=O + hydrogen atom ([H])     415
C-H   C[CH]CC(N)CC=O + hydrogen atom ([H])     405
C-H   CCCC(N)[CH]C=O + hydrogen atom ([H])     380
C-H   CCC[C](N)CC=O + hydrogen atom ([H])      377
C-H   CCCC(N)C[C]=O + hydrogen atom ([H])      369
C-C   ethyl radical ([CH2]C) + [CH2]C(N)CC=O   367
C-C   methyl radical ([CH3]) + [CH2]CC(N)CC=O  367
C-N   CCC[CH]CC=O + amino radical ([NH2])      360
C-C   [CH2]C(N)CCC + formyl radical ([CH]=O)   352
C-C   [CH2]CC + N[CH]CC=O                      339
C-C   CCC[CH]N + [CH2]C=O                      318